**Bond strengths (calculated, gas phase, 298.15 K, some bonds left out, ±0.5 kcal/mol)**

**CS(=O)(=O)OC1CCCC1C(N)=O**

{"bond": "C-S", "radicals_formed": "[CH3] (methyl radical) + NC(=O)C1CCCC1O[S](=O)=O", "bond_dissociation_enthalpy_kcal_per_mol": 79.9}
{"bond": "O-S", "radicals_formed": "C[S](=O)=O + NC(=O)C1CCCC1[O]", "bond_dissociation_enthalpy_kcal_per_mol": 83.8}
{"bond": "C-C", "radicals_formed": "CS(=O)(=O)OC1[CH]CCC1 + N[C]=O", "bond_dissociation_enthalpy_kcal_per_mol": 88.0}
{"bond": "C-O", "radicals_formed": "CS([O])(=O)=O + NC(=O)C1[CH]CCC1", "bond_dissociation_enthalpy_kcal_per_mol": 91.0}
{"bond": "C-H", "radicals_formed": "CS(=O)(=O)OC1CCC[C]1C(N)=O + [H] (hydrogen atom)", "bond_dissociation_enthalpy_kcal_per_mol": 92.2}
{"bond": "C-H", "radicals_formed": "CS(=O)(=O)OC1[CH]CCC1C(N)=O + [H] (hydrogen atom)", "bond_dissociation_enthalpy_kcal_per_mol": 98.2}
{"bond": "C-H", "radicals_formed": "CS(=O)(=O)OC1CC[CH]C1C(N)=O + [H] (hydrogen atom)", "bond_dissociation_enthalpy_kcal_per_mol": 98.5}
{"bond": "C-H", "radicals_formed": "CS(=O)(=O)OC1C[CH]CC1C(N)=O + [H] (hydrogen atom)", "bond_dissociation_enthalpy_kcal_per_mol": 98.8}
{"bond": "C-H", "radicals_formed": "CS(=O)(=O)O[C]1CCCC1C(N)=O + [H] (hydrogen atom)", "bond_dissociation_enthalpy_kcal_per_mol": 99.3}
{"bond": "C-N", "radicals_formed": "CS(=O)(=O)OC1CCCC1[C]=O + [NH2] (amino radical)", "bond_dissociation_enthalpy_kcal_per_mol": 102.9}
{"bond": "C-H", "radicals_formed": "[CH2]S(=O)(=O)OC1CCCC1C(N)=O + [H] (hydrogen atom)", "bond_dissociation_enthalpy_kcal_per_mol": 105.4}
{"bond": "N-H", "radicals_formed": "CS(=O)(=O)OC1CCCC1C([NH])=O + [H] (hydrogen atom)", "bond_dissociation_enthalpy_kcal_per_mol": 114.6}

**COC(=O)C1CC1C=O**

{"bond": "C-O", "radicals_formed": "[CH3] (methyl radical) + [O]C(=O)C1CC1C=O", "bond_dissociation_enthalpy_kcal_per_mol": 88.8}
{"bond": "C-H", "radicals_formed": "COC(=O)C1CC1[C]=O + [H] (hydrogen atom)", "bond_dissociation_enthalpy_kcal_per_mol": 90.1}
{"bond": "C-C", "radicals_formed": "COC(=O)C1[CH]C1 + [CH]=O (formyl radical)", "bond_dissociation_enthalpy_kcal_per_mol": 94.8}
{"bond": "C-H", "radicals_formed": "[CH2]OC(=O)C1CC1C=O + [H] (hydrogen atom)", "bond_dissociation_enthalpy_kcal_per_mol": 99.5}
{"bond": "C-O", "radicals_formed": "C[O] (methoxy radical) + O=[C]C1CC1C=O", "bond_dissociation_enthalpy_kcal_per_mol": 101.1}
{"bond": "C-C", "radicals_formed": "CO[C]=O + O=CC1[CH]C1", "bond_dissociation_enthalpy_kcal_per_mol": 104.7}
{"bond": "C-H", "radicals_formed": "COC(=O)C1C[C]1C=O + [H] (hydrogen atom)", "bond_dissociation_enthalpy_kcal_per_mol": 106.0}
{"bond": "C-H", "radicals_formed": "COC(=O)[C]1CC1C=O + [H] (hydrogen atom)", "bond_dissociation_enthalpy_kcal_per_mol": 109.4}
{"bond": "C-H", "radicals_formed": "COC(=O)C1[CH]C1C=O + [H] (hydrogen atom)", "bond_dissociation_enthalpy_kcal_per_mol": 111.6}

**COCOC(=O)C(N)N(C)C**

{"bond": "C-N", "radicals_formed": "COCOC(=O)[CH]N + C[N]C", "bond_dissociation_enthalpy_kcal_per_mol": 61.8}
{"bond": "C-N", "radicals_formed": "COCOC(=O)[CH]N(C)C + [NH2] (amino radical)", "bond_dissociation_enthalpy_kcal_per_mol": 69.5}
{"bond": "C-H", "radicals_formed": "COCOC(=O)[C](N)N(C)C + [H] (hydrogen atom)", "bond_dissociation_enthalpy_kcal_per_mol": 79.5}
{"bond": "C-N", "radicals_formed": "C[N]C(N)C(=O)OCOC + [CH3] (methyl radical)", "bond_dissociation_enthalpy_kcal_per_mol": 81.0}
{"bond": "C-O", "radicals_formed": "[CH3] (methyl radical) + CN(C)C(N)C(=O)OC[O]", "bond_dissociation_enthalpy_kcal_per_mol": 83.0}
{"bond": "C-C", "radicals_formed": "COCO[C]=O + CN(C)[CH]N", "bond_dissociation_enthalpy_kcal_per_mol": 83.2}
{"bond": "C-O", "radicals_formed": "C[O] (methoxy radical) + [CH2]OC(=O)C(N)N(C)C", "bond_dissociation_enthalpy_kcal_per_mol": 88.8}
{"bond": "C-H", "radicals_formed": "[CH2]N(C)C(N)C(=O)OCOC + [H] (hydrogen atom)", "bond_dissociation_enthalpy_kcal_per_mol": 92.9}
{"bond": "C-O", "radicals_formed": "COC[O] + CN(C)C(N)[C]=O", "bond_dissociation_enthalpy_kcal_per_mol": 95.8}
{"bond": "C-H", "radicals_formed": "CO[CH]OC(=O)C(N)N(C)C + [H] (hydrogen atom)", "bond_dissociation_enthalpy_kcal_per_mol": 98.0}
{"bond": "C-H", "radicals_formed": "[CH2]OCOC(=O)C(N)N(C)C + [H] (hydrogen atom)", "bond_dissociation_enthalpy_kcal_per_mol": 98.3}
{"bond": "N-H", "radicals_formed": "COCOC(=O)C([NH])N(C)C + [H] (hydrogen atom)", "bond_dissociation_enthalpy_kcal_per_mol": 103.8}

**CC(=O)Nc1cc(NC(C)=O)cc(N(C)C)c1**

{"bond": "C-N", "radicals_formed": "C[N]c1cc(NC(C)=O)cc(NC(C)=O)c1 + [CH3] (methyl radical)", "bond_dissociation_enthalpy_kcal_per_mol": 70.2}
{"bond": "C-N", "radicals_formed": "C[C]=O (acetyl radical) + CC(=O)Nc1cc([NH])cc(N(C)C)c1", "bond_dissociation_enthalpy_kcal_per_mol": 83.7}
{"bond": "C-C", "radicals_formed": "[CH3] (methyl radical) + CC(=O)Nc1cc(N[C]=O)cc(N(C)C)c1", "bond_dissociation_enthalpy_kcal_per_mol": 87.6}
{"bond": "C-H", "radicals_formed": "[CH2]N(C)c1cc(NC(C)=O)cc(NC(C)=O)c1 + [H] (hydrogen atom)", "bond_dissociation_enthalpy_kcal_per_mol": 89.9}
{"bond": "C-N", "radicals_formed": "CC(=O)Nc1c[c]cc(NC(C)=O)c1 + C[N]C", "bond_dissociation_enthalpy_kcal_per_mol": 95.5}
{"bond": "N-H", "radicals_formed": "CC(=O)[N]c1cc(NC(C)=O)cc(N(C)C)c1 + [H] (hydrogen atom)", "bond_dissociation_enthalpy_kcal_per_mol": 96.4}
{"bond": "C-H", "radicals_formed": "[CH2]C(=O)Nc1cc(NC(C)=O)cc(N(C)C)c1 + [H] (hydrogen atom)", "bond_dissociation_enthalpy_kcal_per_mol": 97.7}
{"bond": "C-N", "radicals_formed": "CC([NH])=O + CC(=O)Nc1c[c]cc(N(C)C)c1", "bond_dissociation_enthalpy_kcal_per_mol": 110.4}
{"bond": "C-H", "radicals_formed": "CC(=O)Nc1[c]c(N(C)C)cc(NC(C)=O)c1 + [H] (hydrogen atom)", "bond_dissociation_enthalpy_kcal_per_mol": 112.6}
{"bond": "C-H", "radicals_formed": "CC(=O)Nc1[c]c(NC(C)=O)cc(N(C)C)c1 + [H] (hydrogen atom)", "bond_dissociation_enthalpy_kcal_per_mol": 114.5}

**CC(=O)OCOP(=O)(O)O**

{"bond": "C-O", "radicals_formed": "CC([O])=O + [CH2]OP(=O)(O)O", "bond_dissociation_enthalpy_kcal_per_mol": 94.5}
{"bond": "C-C", "radicals_formed": "[CH3] (methyl radical) + O=[C]OCOP(=O)(O)O", "bond_dissociation_enthalpy_kcal_per_mol": 97.4}
{"bond": "C-O", "radicals_formed": "[CH2]OC(C)=O + [O]P(=O)(O)O", "bond_dissociation_enthalpy_kcal_per_mol": 97.7}
{"bond": "C-H", "radicals_formed": "[CH2]C(=O)OCOP(=O)(O)O + [H] (hydrogen atom)", "bond_dissociation_enthalpy_kcal_per_mol": 98.7}
{"bond": "C-O", "radicals_formed": "C[C]=O (acetyl radical) + [O]COP(=O)(O)O", "bond_dissociation_enthalpy_kcal_per_mol": 99.4}
{"bond": "C-H", "radicals_formed": "CC(=O)O[CH]OP(=O)(O)O + [H] (hydrogen atom)", "bond_dissociation_enthalpy_kcal_per_mol": 101.6}
{"bond": "O-P", "radicals_formed": "CC(=O)OC[O] + O=[P](O)O", "bond_dissociation_enthalpy_kcal_per_mol": 113.1}
{"bond": "O-H", "radicals_formed": "CC(=O)OCOP([O])(=O)O + [H] (hydrogen atom)", "bond_dissociation_enthalpy_kcal_per_mol": 116.4}
{"bond": "O-P", "radicals_formed": "CC(=O)OCO[P](=O)O + [OH] (hydroxyl radical)", "bond_dissociation_enthalpy_kcal_per_mol": 126.0}

**COC(=O)c1ccc(CO)cc1**

{"bond": "C-O", "radicals_formed": "[CH2]c1ccc(C(=O)OC)cc1 + [OH] (hydroxyl radical)", "bond_dissociation_enthalpy_kcal_per_mol": 80.5}
{"bond": "C-H", "radicals_formed": "COC(=O)c1ccc([CH]O)cc1 + [H] (hydrogen atom)", "bond_dissociation_enthalpy_kcal_per_mol": 81.8}
{"bond": "C-O", "radicals_formed": "[CH3] (methyl radical) + [O]C(=O)c1ccc(CO)cc1", "bond_dissociation_enthalpy_kcal_per_mol": 87.6}
{"bond": "C-H", "radicals_formed": "[CH2]OC(=O)c1ccc(CO)cc1 + [H] (hydrogen atom)", "bond_dissociation_enthalpy_kcal_per_mol": 99.2}
{"bond": "C-C", "radicals_formed": "COC(=O)c1cc[c]cc1 + [CH2]O", "bond_dissociation_enthalpy_kcal_per_mol": 99.3}
{"bond": "C-O", "radicals_formed": "C[O] (methoxy radical) + O=[C]c1ccc(CO)cc1", "bond_dissociation_enthalpy_kcal_per_mol": 100.6}
{"bond": "O-H", "radicals_formed": "COC(=O)c1ccc(C[O])cc1 + [H] (hydrogen atom)", "bond_dissociation_enthalpy_kcal_per_mol": 105.1}
{"bond": "C-C", "radicals_formed": "CO[C]=O + OCc1cc[c]cc1", "bond_dissociation_enthalpy_kcal_per_mol": 108.1}
{"bond": "C-H", "radicals_formed": "COC(=O)c1c[c]c(CO)cc1 + [H] (hydrogen atom)", "bond_dissociation_enthalpy_kcal_per_mol": 112.9}
{"bond": "C-H", "radicals_formed": "COC(=O)c1[c]cc(CO)cc1 + [H] (hydrogen atom)", "bond_dissociation_enthalpy_kcal_per_mol": 113.5}

**Cc1ccc([N+](=O)[O-])[nH]1**

{"bond": "C-N", "radicals_formed": "Cc1cc[c][nH]1 + O=[N+][O-]", "bond_dissociation_enthalpy_kcal_per_mol": 82.4}
{"bond": "C-H", "radicals_formed": "[CH2]c1ccc([N+](=O)[O-])[nH]1 + [H] (hydrogen atom)", "bond_dissociation_enthalpy_kcal_per_mol": 87.0}
{"bond": "C-C", "radicals_formed": "[CH3] (methyl radical) + O=[N+]([O-])c1cc[c][nH]1", "bond_dissociation_enthalpy_kcal_per_mol": 112.5}
{"bond": "C-H", "radicals_formed": "Cc1[c]cc([N+](=O)[O-])[nH]1 + [H] (hydrogen atom)", "bond_dissociation_enthalpy_kcal_per_mol": 119.9}
{"bond": "C-H", "radicals_formed": "Cc1c[c]c([N+](=O)[O-])[nH]1 + [H] (hydrogen atom)", "bond_dissociation_enthalpy_kcal_per_mol": 121.5}

**CC(C)c1cccnc1C#N**

{"bond": "C-C", "radicals_formed": "[CH3] (methyl radical) + C[CH]c1cccnc1C#N", "bond_dissociation_enthalpy_kcal_per_mol": 76.3}
{"bond": "C-H", "radicals_formed": "C[C](C)c1cccnc1C#N + [H] (hydrogen atom)", "bond_dissociation_enthalpy_kcal_per_mol": 96.6}
{"bond": "C-H", "radicals_formed": "[CH2]C(C)c1cccnc1C#N + [H] (hydrogen atom)", "bond_dissociation_enthalpy_kcal_per_mol": 101.5}
{"bond": "C-C", "radicals_formed": "C[CH]C (isopropyl radical) + N#Cc1[c]cccn1", "bond_dissociation_enthalpy_kcal_per_mol": 103.8}
{"bond": "C-H", "radicals_formed": "CC(C)c1cc[c]nc1C#N + [H] (hydrogen atom)", "bond_dissociation_enthalpy_kcal_per_mol": 108.2}
{"bond": "C-H", "radicals_formed": "CC(C)c1[c]ccnc1C#N + [H] (hydrogen atom)", "bond_dissociation_enthalpy_kcal_per_mol": 112.1}
{"bond": "C-H", "radicals_formed": "CC(C)c1c[c]cnc1C#N + [H] (hydrogen atom)", "bond_dissociation_enthalpy_kcal_per_mol": 113.4}
{"bond": "C-C", "radicals_formed": "CC(C)c1[c]nccc1 + [C]#N", "bond_dissociation_enthalpy_kcal_per_mol": 125.9}